Computed geometry and vibrations (isolated molecules, Å, at the energy minimum):

**C=C[C@@H](N/C=C\c1cccs1)C(C)=O, C11H13NOS**

27
C11H13NOS
H -1.0876 -1.4714 1.1586
H 0.0286 0.0540 -0.7168
N 0.1622 0.0041 0.2839
C -0.2783 1.0788 1.0272
H -0.3823 0.8783 2.0858
H -0.0041 -4.3829 -0.8649
C -0.0545 -1.3232 0.8064
C 0.0739 -3.7845 0.0368
C 0.4609 -1.9668 3.1672
H -0.7664 -3.9810 0.7013
C -0.5386 2.3197 0.5709
H -1.0459 4.7699 -3.6531
C 0.3000 2.2612 -1.8639
H -0.5925 -2.0777 3.3906
H 0.9785 -4.0563 0.5806
H 1.9279 -1.4745 1.7423
S -1.3335 4.1440 -1.3131
C 0.1335 -2.3293 -0.3309
C 0.1205 2.9993 -3.0647
H 0.6137 2.7620 -3.9945
H 0.9872 1.4336 -1.7787
H -0.8753 3.0452 1.2973
C 0.8729 -1.6077 1.9536
C -0.4300 2.7600 -0.8075
O 0.3038 -1.9508 -1.4673
H 1.1621 -2.1546 3.9669
C -0.7368 4.0507 -2.9143

Vibrational wavenumbers, cm⁻¹: 28, 33, 56, 64, 82, 104, 116, 165, 202, 220, 244, 319, 362, 386, 435, 447, 526, 544, 555, 597, 605, 632, 672, 700, 715, 735, 758, 819, 842, 859, 868, 913, 949, 951, 955, 982, 1021, 1033, 1071, 1092, 1131, 1141, 1154, 1199, 1220, 1274, 1292, 1309, 1318, 1336, 1389, 1400, 1422, 1456, 1464, 1470, 1482, 1505, 1565, 1688, 1694, 1776, 2946, 3052, 3122, 3143, 3163, 3169, 3177, 3199, 3212, 3226, 3240, 3256, 3548
Zero-point energy: 135.5 kcal/mol
Entropy at 298.15 K (vibrations below 60 cm^-1 counted as 60): 512.8 J/(mol K)
Rotational constants (GHz): 1.311, 0.277, 0.238

**O=C(O)C/C(CO)=N/O, C4H7NO4**

16
C4H7NO4
C -0.6060 -0.4544 -0.1439
H -0.1922 -2.4305 0.5065
O 1.7454 1.2079 -0.1704
N -1.5502 -0.5726 -0.9961
C 0.6845 1.6651 0.1814
O 1.2762 -1.2234 1.1950
H 1.3133 3.4161 0.0903
C 0.3701 -1.5602 0.1708
H 0.8793 -1.8485 -0.7518
H -2.2752 -1.8184 -2.1749
O -1.5281 -1.8530 -1.5745
H -1.4280 1.4487 0.3317
H -0.4862 0.7159 1.6364
C -0.5375 0.8688 0.5562
H 1.8573 -0.5448 0.8353
O 0.4775 2.9832 0.3079

Vibrational wavenumbers, cm⁻¹: 33, 81, 115, 181, 222, 282, 321, 382, 404, 479, 504, 527, 590, 629, 669, 710, 834, 896, 929, 986, 1012, 1116, 1173, 1216, 1236, 1288, 1327, 1371, 1398, 1433, 1439, 1452, 1485, 1709, 1796, 3041, 3062, 3102, 3145, 3763, 3779, 3850
Zero-point energy: 77.2 kcal/mol
Entropy at 298.15 K (vibrations below 60 cm^-1 counted as 60): 396.9 J/(mol K)
Rotational constants (GHz): 2.508, 1.113, 0.871